Vibrations (computed, isolated molecules, harmonic)

**C/N=C(/C)c1ccc([N+](=O)[O-])cc1, C9H10N2O2**

Vibrational wavenumbers, cm⁻¹: 28, 55, 62, 114, 153, 169, 178, 243, 266, 278, 345, 389, 414, 487, 522, 560, 599, 606, 648, 710, 750, 772, 856, 867, 873, 941, 987, 998, 1035, 1045, 1080, 1100, 1120, 1131, 1134, 1180, 1197, 1302, 1318, 1339, 1386, 1407, 1430, 1441, 1480, 1487, 1494, 1511, 1531, 1584, 1646, 1650, 1713, 3024, 3037, 3100, 3100, 3117, 3157, 3192, 3192, 3234, 3235
Zero-point energy: 472 kJ/mol
Entropy at 298.15 K (vibrations below 60 cm^-1 counted as 60): 461.3 J/(mol K)
Rotational constants (GHz): 1.995, 0.403, 0.375

**C/N=C(\C)c1ccc([N+](=O)[O-])cc1, C9H10N2O2**

Vibrational wavenumbers, cm⁻¹: 24, 54, 68, 102, 136, 158, 193, 256, 284, 308, 357, 418, 436, 461, 495, 535, 565, 638, 662, 702, 759, 769, 852, 867, 881, 933, 986, 1012, 1032, 1038, 1067, 1098, 1109, 1123, 1135, 1163, 1198, 1318, 1323, 1347, 1386, 1405, 1432, 1438, 1482, 1492, 1508, 1527, 1533, 1582, 1647, 1650, 1698, 3019, 3047, 3086, 3110, 3135, 3166, 3210, 3220, 3236, 3236
Zero-point energy: 473 kJ/mol
Entropy at 298.15 K (vibrations below 60 cm^-1 counted as 60): 460.4 J/(mol K)
Rotational constants (GHz): 2.560, 0.365, 0.321

**C/N=C(\C=O)CC#N, C5H6N2O**

Vibrational wavenumbers, cm⁻¹: 49, 73, 89, 121, 258, 271, 303, 355, 406, 475, 578, 604, 809, 920, 942, 998, 1061, 1123, 1142, 1227, 1287, 1338, 1401, 1448, 1457, 1492, 1517, 1705, 1746, 2301, 3016, 3052, 3082, 3126, 3130, 3147
Zero-point energy: 275 kJ/mol
Entropy at 298.15 K (vibrations below 60 cm^-1 counted as 60): 389.7 J/(mol K)
Rotational constants (GHz): 3.091, 1.467, 1.138

**C/N=C(/C=O)CC(F)(F)F, C5H6F3NO**

Vibrational wavenumbers, cm⁻¹: 47, 72, 106, 134, 154, 225, 258, 311, 366, 407, 490, 505, 540, 550, 626, 696, 847, 874, 935, 1014, 1034, 1115, 1132, 1159, 1190, 1262, 1297, 1329, 1373, 1394, 1438, 1471, 1490, 1513, 1706, 1762, 3000, 3040, 3092, 3118, 3129, 3153
Zero-point energy: 295 kJ/mol
Entropy at 298.15 K (vibrations below 60 cm^-1 counted as 60): 415.5 J/(mol K)
Rotational constants (GHz): 1.616, 1.181, 0.794

**C/N=C(/C=O)CC1CC1, C7H11NO**

Vibrational wavenumbers, cm⁻¹: 47, 75, 95, 123, 150, 232, 284, 309, 369, 404, 491, 571, 638, 780, 810, 828, 855, 906, 961, 992, 1021, 1043, 1057, 1084, 1118, 1135, 1149, 1154, 1205, 1228, 1254, 1294, 1349, 1374, 1421, 1435, 1474, 1481, 1499, 1511, 1520, 1697, 1757, 2987, 3033, 3057, 3105, 3110, 3117, 3145, 3150, 3160, 3232, 3246
Zero-point energy: 446 kJ/mol
Entropy at 298.15 K (vibrations below 60 cm^-1 counted as 60): 408.9 J/(mol K)
Rotational constants (GHz): 1.988, 1.332, 0.888

**C/N=C(\C=O)CC1CC1, C7H11NO**

Vibrational wavenumbers, cm⁻¹: 34, 54, 88, 110, 131, 243, 267, 285, 328, 384, 486, 570, 599, 775, 807, 816, 847, 901, 954, 985, 1001, 1046, 1058, 1082, 1090, 1121, 1146, 1175, 1206, 1227, 1256, 1304, 1342, 1410, 1418, 1435, 1471, 1479, 1500, 1519, 1528, 1689, 1745, 2992, 3031, 3059, 3100, 3116, 3138, 3144, 3151, 3162, 3232, 3246
Zero-point energy: 444 kJ/mol
Entropy at 298.15 K (vibrations below 60 cm^-1 counted as 60): 415.4 J/(mol K)
Rotational constants (GHz): 2.738, 1.047, 0.850